## Calculated conformers (gas phase, atoms numbered as in the SMILES, hydrogens last, machine-learned potential, ±0.1 kcal/mol)

### C[Si](C)(C)[C@H](c1ccnnn1)N(C(=O)O)c1ncno1

| conformer | shape | ΔE (kcal/mol) |
| --- | --- | --- |
| 1 | C1-Si2-C5-C6 26°; Si2-C5-C6-C7 -119°; Si2-C5-N12-C13 53°; C5-N12-C13-O14 4°; N12-C13-O15-H33 0°; hydrogen bond O15-H···N17 1.71 Å | 0.00 |
| 2 | C1-Si2-C5-C6 -92°; Si2-C5-C6-C7 -138°; Si2-C5-N12-C13 -117°; C5-N12-C13-O14 -3°; N12-C13-O15-H33 -1°; hydrogen bond O15-H···N17 1.72 Å | 0.84 |
| 3 | C1-Si2-C5-C6 158°; Si2-C5-C6-C7 68°; Si2-C5-N12-C13 -134°; C5-N12-C13-O14 7°; N12-C13-O15-H33 5°; hydrogen bond O15-H···N17 1.71 Å | 1.57 |

### NC[SiH2]OCC(F)F

| conformer | shape | ΔE (kcal/mol) |
| --- | --- | --- |
| 1 | H9-N1-C2-Si3 75°; N1-C2-Si3-O4 -53°; C2-Si3-O4-C5 80°; Si3-O4-C5-C6 -137°; O4-C5-C6-F7 -174° | 0.00 |
| 2 | H9-N1-C2-Si3 59°; N1-C2-Si3-O4 53°; C2-Si3-O4-C5 24°; Si3-O4-C5-C6 85°; O4-C5-C6-F7 -65° | 0.18 |
| 3 | H9-N1-C2-Si3 61°; N1-C2-Si3-O4 -55°; C2-Si3-O4-C5 174°; Si3-O4-C5-C6 175°; O4-C5-C6-F7 173° | 0.86 |
| 4 | H9-N1-C2-Si3 166°; N1-C2-Si3-O4 174°; C2-Si3-O4-C5 -101°; Si3-O4-C5-C6 94°; O4-C5-C6-F7 175° | 0.87 |
| 5 | H9-N1-C2-Si3 58°; N1-C2-Si3-O4 48°; C2-Si3-O4-C5 42°; Si3-O4-C5-C6 176°; O4-C5-C6-F7 174° | 1.22 |

### COC[C@H]1C=CCC[C@H]1[C@H]1CO1

| conformer | shape | ΔE (kcal/mol) |
| --- | --- | --- |
| 1 | C1-O2-C3-C4 178°; O2-C3-C4-C5 176°; C8-C9-C10-C11 -137° | 0.00 |
| 2 | C1-O2-C3-C4 -178°; O2-C3-C4-C5 66°; C8-C9-C10-C11 -136° | 0.72 |
| 3 | C1-O2-C3-C4 -74°; O2-C3-C4-C5 -179°; C8-C9-C10-C11 -137° | 1.12 |
| 4 | C1-O2-C3-C4 177°; O2-C3-C4-C5 -69°; C8-C9-C10-C11 -147° | 1.44 |
| 5 | C1-O2-C3-C4 -179°; O2-C3-C4-C5 -54°; C8-C9-C10-C11 -133° | 1.57 |

### COC[C@H]1C=CCC[C@H]1[C@@H]1CO1

| conformer | shape | ΔE (kcal/mol) |
| --- | --- | --- |
| 1 | C1-O2-C3-C4 -177°; O2-C3-C4-C5 65°; C8-C9-C10-C11 -85° | 0.00 |
| 2 | C1-O2-C3-C4 177°; O2-C3-C4-C5 -69°; C8-C9-C10-C11 -99° | 0.20 |
| 3 | C1-O2-C3-C4 166°; O2-C3-C4-C5 171°; C8-C9-C10-C11 -85° | 0.23 |
| 4 | C1-O2-C3-C4 176°; O2-C3-C4-C5 159°; C8-C9-C10-C11 22° | 0.65 |
| 5 | C1-O2-C3-C4 -180°; O2-C3-C4-C5 55°; C8-C9-C10-C11 -103° | 1.12 |

### COC[C@H]1C=CCC[C@@H]1[C@H]1CO1

| conformer | shape | ΔE (kcal/mol) |
| --- | --- | --- |
| 1 | C1-O2-C3-C4 -179°; O2-C3-C4-C5 63°; C8-C9-C10-C11 85° | 0.00 |
| 2 | C1-O2-C3-C4 -174°; O2-C3-C4-C5 -63°; C8-C9-C10-C11 90° | 0.29 |
| 3 | C1-O2-C3-C4 83°; O2-C3-C4-C5 61°; C8-C9-C10-C11 87° | 1.19 |
| 4 | C1-O2-C3-C4 -177°; O2-C3-C4-C5 70°; C8-C9-C10-C11 -132° | 1.56 |
| 5 | C1-O2-C3-C4 178°; O2-C3-C4-C5 -69°; C8-C9-C10-C11 -31° | 1.85 |

### NC(=O)[C@@H]1CC[C@@H](c2ccccc2)CC1

| conformer | shape | ΔE (kcal/mol) |
| --- | --- | --- |
| 1 | H16-N1-C2-O3 -1°; N1-C2-C4-C5 -117°; C6-C7-C8-C9 66°; C2 on C4 equatorial; C8 on C7 equatorial | 0.00 |
| 2 | H16-N1-C2-O3 -180°; N1-C2-C4-C5 62°; C6-C7-C8-C9 -118°; C2 on C4 equatorial; C8 on C7 equatorial | 1.38 |
| 3 | H16-N1-C2-O3 173°; N1-C2-C4-C5 -68°; C6-C7-C8-C9 -112° | 6.24 |
| 4 | H16-N1-C2-O3 -6°; N1-C2-C4-C5 -95°; C6-C7-C8-C9 -122° | 6.43 |
| 5 | H16-N1-C2-O3 179°; N1-C2-C4-C5 -70°; C6-C7-C8-C9 -106° | 6.77 |